**Computed reaction thermochemistry (gas phase, 298.15 K, ±1.8 to 4 kJ/mol)**

| reaction | type | reaction enthalpy (kJ/mol) |
| --- | --- | --- |
| OCOc1ccccc1 + O[N+](=O)[O-] = O=[N+]([O-])c1ccccc1OCO + O | nitration of the aromatic ring with nitric acid | -105.4 |
| C=CCC=NCF + Cl = FCN=CCCCCl | addition of hydrogen chloride to the C=C bond | -65.9 |
| C[Si](C)(C)COC(=O)C=Cc1ccncc1 + ClCl = C[Si](C)(CCl)COC(=O)C=Cc1ccncc1 + Cl | chlorination of a saturated carbon | -107.4 |
| O=S(=O)(OCc1ccc(Cl)cc1)c1ccccc1 + ClCl = O=S(=O)(OCc1ccc(Cl)c(Cl)c1)c1ccccc1 + Cl | chlorination of the aromatic ring | -115.6 |
| COCCC(=O)OP(=O)(O)O + ClCl = COCC(Cl)C(=O)OP(=O)(O)O + Cl | chlorination of a saturated carbon | -97.7 |
| NC(C[N+](=O)[O-])C(=O)NCC1CC1 + ClCl = NC(C[N+](=O)[O-])C(=O)NC(Cl)C1CC1 + Cl | chlorination of a saturated carbon | -129.9 |
| COCNC(=O)C(C)N + ClCl = CC(N)C(=O)NCOCCl + Cl | chlorination of a saturated carbon | -136.3 |
| [N-]=[N+]=NC=CN + [H][H] = NC=CN + N#N | reduction of the azide with hydrogen | -316.8 |